Reaction thermochemistry, computed (gas phase, 298.15 K, from a machine-learned potential, ±0.04 eV):

reaction	type	heat of reaction (eV)	Gibbs energy of reaction (eV)	log10 K
CCc1cccc(CC)c1 + chlorine, ClCl → CCc1cccc(C(C)Cl)c1 + hydrogen chloride, Cl	chlorination of a saturated carbon	-1.314	-1.275	21.6
CCc1cccc(CC)c1 + methane, C → ethane, CC + CCc1cccc(C)c1	exchange of groups with methane	0.116	0.058	-1.0
CN(C)c1cccc(C2CC2)c1 + chlorine, ClCl → CN(CCl)c1cccc(C2CC2)c1 + hydrogen chloride, Cl	chlorination of a saturated carbon	-1.452	-1.421	24.0
CN(C)c1cccc(C2CC2)c1 + hydrogen, [H][H] → CCCc1cccc(N(C)C)c1	opening of the three-membered ring with hydrogen	-1.548	-1.223	20.7
CN(C)c1cccc(Cc2ccccc2)c1 + methane, C → Cc1cccc(N(C)C)c1 + toluene, Cc1ccccc1	exchange of groups with methane	0.129	-0.039	0.7
CN(C)c1cccc(Cc2ccccc2)c1 + nitric acid, O[N+](=O)[O-] → CN(C)c1ccc([N+](=O)[O-])c(Cc2ccccc2)c1 + water, O	nitration of the aromatic ring with nitric acid	-1.352	-1.286	21.7
COC(=O)c1cccc(C(C)(C)C)c1 + nitric acid, O[N+](=O)[O-] → COC(=O)c1cccc(C(C)(C)C)c1[N+](=O)[O-] + water, O	nitration of the aromatic ring with nitric acid	-0.829	-0.744	12.6
COC(=O)c1cccc(C(C)(C)C)c1 + chlorine, ClCl → COC(=O)c1cccc(C(C)(C)CCl)c1 + hydrogen chloride, Cl	chlorination of a saturated carbon	-1.236	-1.202	20.3
COC(=O)c1cccc(OC(C)=O)c1 + chlorine, ClCl → COC(=O)c1cccc(OC(=O)CCl)c1 + hydrogen chloride, Cl	chlorination of a saturated carbon	-0.980	-0.938	15.9
COC(=O)c1cccc(OC(C)=O)c1 + chlorine, ClCl → COC(=O)c1ccc(Cl)c(OC(C)=O)c1 + hydrogen chloride, Cl	chlorination of the aromatic ring	-1.225	-1.199	20.3
COC(=O)c1cccc(S(C)(=O)=O)c1 + nitric acid, O[N+](=O)[O-] → COC(=O)c1cc(S(C)(=O)=O)ccc1[N+](=O)[O-] + water, O	nitration of the aromatic ring with nitric acid	-0.937	-0.879	14.9
COC(=O)c1cccc(S(C)(=O)=O)c1 + chlorine, ClCl → COC(=O)c1cc(Cl)cc(S(C)(=O)=O)c1 + hydrogen chloride, Cl	chlorination of the aromatic ring	-1.207	-1.184	20.0
COc1cccc(Br)c1 + hydrogen chloride, Cl → COc1cccc(Cl)c1 + hydrogen bromide, Br	exchange of bromine for chlorine	0.046	0.047	-0.8
COc1cccc(Br)c1 + chlorine, ClCl → COc1cc(Br)ccc1Cl + hydrogen chloride, Cl	chlorination of the aromatic ring	-1.176	-1.155	19.5
COc1cccc(C(=O)O)c1 + nitric acid, O[N+](=O)[O-] → COc1cccc(C(=O)O)c1[N+](=O)[O-] + water, O	nitration of the aromatic ring with nitric acid	-0.847	-0.787	13.3
COc1cccc(C(=O)O)c1 + nitric acid, O[N+](=O)[O-] → COc1cc(C(=O)O)cc([N+](=O)[O-])c1 + water, O	nitration of the aromatic ring with nitric acid	-1.261	-1.201	20.3